Calculated vibrations of C#CC[C@@H](C=O)CC, C7H10O (isolated molecules, harmonic)

Vibrational wavenumbers, cm⁻¹: 56, 82, 123, 135, 224, 240, 268, 343, 344, 480, 526, 645, 649, 662, 779, 787, 889, 953, 980, 980, 1018, 1104, 1125, 1171, 1234, 1276, 1313, 1325, 1380, 1401, 1418, 1427, 1478, 1497, 1506, 1519, 1778, 2176, 2913, 3017, 3040, 3041, 3068, 3091, 3106, 3116, 3125, 3465
Zero-point energy: 94.7 kcal/mol
Entropy at 298.15 K (vibrations below 60 cm^-1 counted as 60): 395.0 J/(mol K)
Rotational constants (GHz): 2.884, 1.440, 1.113